Bond strengths of CN=C(COC(C)=O)C(F)F (computed, isolated molecules, 298.15 K, ±0.02 eV):

bond	radicals formed	bond dissociation enthalpy (eV)
C-N	[CH3] (methyl radical) + CC(=O)OCC(=[N])C(F)F	3.319
C-C	CN=[C]C(F)F + [CH2]OC(C)=O	3.760
C-O	[CH2]C(=NC)C(F)F + CC([O])=O	3.266
C-O	CN=C(C[O])C(F)F + C[C]=O (acetyl radical)	4.309
C-C	CN=C(CO[C]=O)C(F)F + [CH3] (methyl radical)	4.138
C-C	CN=[C]COC(C)=O + F[CH]F	3.815
C-F	CN=C([CH]F)COC(C)=O + [F] (fluorine atom)	4.695
C-H	[CH2]N=C(COC(C)=O)C(F)F + [H] (hydrogen atom)	3.796
C-H	CN=C([CH]OC(C)=O)C(F)F + [H] (hydrogen atom)	3.866
C-H	[CH2]C(=O)OCC(=NC)C(F)F + [H] (hydrogen atom)	4.286
C-H	CN=C(COC(C)=O)[C](F)F + [H] (hydrogen atom)	4.102